Computed reaction enthalpies from bond strengths (gas phase, 298.15 K, bond dissociation enthalpies in kJ/mol, from a machine-learned potential, ±2 kJ/mol)

CC(C)(C)C1COC(P(C)(C)=O)C1 + hydrogen, [H][H] -> isobutane, CC(C)C + CP(C)(=O)C1CCCO1: ΔH -30.1 kJ/mol
  broken: C-C in CC(C)(C)C1COC(P(C)(C)=O)C1 351.5, H-H in hydrogen, [H][H] 435.4
  formed: C-H in isobutane, CC(C)C 404.9, C-H in CP(C)(=O)C1CCCO1 412.1

C=CCCC(Cl)SC + water, O -> C=CCCO + CSCCl: ΔH 62.6 kJ/mol
  broken: C-C in C=CCCC(Cl)SC 352.9, O-H in water, O 496.4
  formed: C-O in C=CCCO 399.4, C-H in CSCCl 387.3

COc1cnc([N+](=O)[O-])cn1 + hydrogen fluoride, F -> COc1cnc(F)cn1 + O=[NH+][O-]: ΔH 33.4 kJ/mol
  broken: C-N in COc1cnc([N+](=O)[O-])cn1 282.3, F-H in hydrogen fluoride, F 570.3
  formed: C-F in COc1cnc(F)cn1 524.7, N-H in O=[NH+][O-] 294.5

C=CCCS(=O)(=O)C=C + hydrogen peroxide, OO -> vinyl alcohol, C=CO + C=CCCS(=O)(=O)O: ΔH -298.5 kJ/mol
  broken: C-S in C=CCCS(=O)(=O)C=C 331.4, O-O in hydrogen peroxide, OO 209.5
  formed: C-O in vinyl alcohol, C=CO 458.8, S-O in C=CCCS(=O)(=O)O 380.6

COC(=O)CC(CF)N=O + chloromethane, CCl -> methane, C + COC(=O)CC(Cl)(CF)N=O: ΔH -11.4 kJ/mol
  broken: H-C in COC(=O)CC(CF)N=O 292.6, C-Cl in chloromethane, CCl 349.7
  formed: H-C in methane, C 438.0, C-Cl in COC(=O)CC(Cl)(CF)N=O 215.7